Computed electron affinities of radicals (gas phase, 298.15 K, ±2 kJ/mol)

radical,anion,electron affinity (kJ/mol)
[O]Cc1cscc1C=O,O=Cc1cscc1C[O-],231
[O]c1cscc1C=O,O=Cc1cscc1[O-],249
[O]c1cscc1C(=O)O,O=C(O)c1cscc1[O-],306
O=C(O)c1cscc1[S],O=C(O)c1cscc1[S-],309
[O]C(=O)c1cscc1F,O=C([O-])c1cscc1F,362
[O]C(=O)c1cscc1Cl,O=C([O-])c1cscc1Cl,362
[O]C(=O)c1cscc1Cc1ccccc1,O=C([O-])c1cscc1Cc1ccccc1,364
[O]C(=O)c1cscc1C=O,O=Cc1cscc1C(=O)[O-],388
[O]C(=O)c1cscc1CO,O=C([O-])c1cscc1CO,399
[O]C(=O)c1cscc1O,O=C([O-])c1cscc1O,418